Bonds broken and formed, calculated (gas phase, 298.15 K, bond dissociation enthalpies in kJ/mol, ±1.8 kJ/mol)

C=NCCl + CCl (chloromethane) → C=NCC + ClCl (chlorine); broken C-Cl in C=NCCl 294.9, C-Cl in CCl (chloromethane) 349.7; formed C-C in C=NCC 326.2, Cl-Cl in ClCl (chlorine) 242.0; ΔH 644.6 - 568.2 = 76.4 kJ/mol